# Bonds broken and formed, calculated (isolated molecules, 298.15 K, bond dissociation enthalpies in kJ/mol, from a machine-learned potential, ±2 kJ/mol)

NCc1nncs1 + CCl (chloromethane) -> C (methane) + NCc1nnc(Cl)s1: ΔH -7 kJ/mol
  broken: H-C in NCc1nncs1 474, C-Cl in CCl (chloromethane) 350
  formed: H-C in C (methane) 438, C-Cl in NCc1nnc(Cl)s1 393

NCc1nnn[nH]1 + S (hydrogen sulfide) -> NS + Cc1nnn[nH]1: ΔH 37 kJ/mol
  broken: N-C in NCc1nnn[nH]1 329, S-H in S (hydrogen sulfide) 380
  formed: N-S in NS 279, C-H in Cc1nnn[nH]1 393

NCc1nnon1 + OO (hydrogen peroxide) -> ONCc1nnon1 + O (water): ΔH -128 kJ/mol
  broken: N-H in NCc1nnon1 429, O-O in OO (hydrogen peroxide) 210
  formed: N-O in ONCc1nnon1 271, H-O in O (water) 496

NCc1nnsn1 + Cl (hydrogen chloride) -> NCCl + c1nnsn1: ΔH 26 kJ/mol
  broken: C-C in NCc1nnsn1 427, Cl-H in Cl (hydrogen chloride) 431
  formed: C-Cl in NCCl 343, C-H in c1nnsn1 489

NCc1nsc(Cl)c1C(=O)NC1CCc2cnncc2S1 + C (methane) -> Cc1nsc(Cl)c1C(=O)NC1CCc2cnncc2S1 + CN (methylamine): ΔH 41 kJ/mol
  broken: C-C in NCc1nsc(Cl)c1C(=O)NC1CCc2cnncc2S1 423, C-H in C (methane) 438
  formed: C-C in Cc1nsc(Cl)c1C(=O)NC1CCc2cnncc2S1 432, C-H in CN (methylamine) 388

NCc1oncc1O + CCl (chloromethane) -> C (methane) + NC(Cl)c1oncc1O: ΔH -27 kJ/mol
  broken: H-C in NCc1oncc1O 348, C-Cl in CCl (chloromethane) 350
  formed: H-C in C (methane) 438, C-Cl in NC(Cl)c1oncc1O 287